Isomers of C10H18N2O4S2 (computed, isolated molecules, 298.15 K, ±3 kJ/mol):

| isomer | relative enthalpy (kJ/mol) |
| --- | --- |
| CC(=O)[C@@H]1S[C@H]2CC[C@@H]([C@H](O)S(N)(=O)=O)NC[C@@H]21 | 0.0 |
| CO[C@@H]1S[C@@H]2CC[C@H](C=O)NC[C@H]2[C@@H]1S(N)(=O)=O | 7.3 |
| NS(=O)(=O)/C(=N/O)[C@@H]1CCC[C@@H]2CS[C@@H](CO)[C@H]21 | 72.3 |